**Computed conformers (isolated molecules, atoms numbered as in the SMILES, hydrogens last, machine-learned potential, ±0.4 kJ/mol)**

**CC(=O)[C@@]1(C=O)S[C@@]2(C(F)F)C[C@@H](NN)C[C@H]12**

conformer: shape | energy above the lowest (kJ/mol)
- 1: C1-C2-C4-C5 136°; C2-C4-C5-O6 -134°; S7-C8-C9-F10 73°; C12-C13-N14-N15 -164°; C13-N14-N15-H27 -87° | 0.0
- 2: C1-C2-C4-C5 177°; C2-C4-C5-O6 -124°; S7-C8-C9-F10 73°; C12-C13-N14-N15 -63°; C13-N14-N15-H27 160° | 1.1
- 3: C1-C2-C4-C5 128°; C2-C4-C5-O6 -132°; S7-C8-C9-F10 74°; C12-C13-N14-N15 -68°; C13-N14-N15-H27 -31° | 1.7
- 4: C1-C2-C4-C5 123°; C2-C4-C5-O6 -131°; S7-C8-C9-F10 74°; C12-C13-N14-N15 58°; C13-N14-N15-H27 148° | 2.7
- 5: C1-C2-C4-C5 83°; C2-C4-C5-O6 -81°; S7-C8-C9-F10 71°; C12-C13-N14-N15 -169°; C13-N14-N15-H27 -157° | 8.2

**CC(=O)[C@@]1(C=O)S[C@@]2(C(F)F)C[C@H](NN)C[C@@H]12**

- 1: C1-C2-C4-C5 56°; C2-C4-C5-O6 -120°; S7-C8-C9-F10 -171°; C12-C13-N14-N15 176°; C13-N14-N15-H27 158° | 0.0
- 2: C1-C2-C4-C5 -121°; C2-C4-C5-O6 -133°; S7-C8-C9-F10 -171°; C12-C13-N14-N15 73°; C13-N14-N15-H27 31° | 3.5
- 3: C1-C2-C4-C5 -80°; C2-C4-C5-O6 -98°; S7-C8-C9-F10 -53°; C12-C13-N14-N15 73°; C13-N14-N15-H27 82° | 4.1
- 4: C1-C2-C4-C5 52°; C2-C4-C5-O6 -100°; S7-C8-C9-F10 -53°; C12-C13-N14-N15 177°; C13-N14-N15-H27 -83° | 4.9
- 5: C1-C2-C4-C5 -85°; C2-C4-C5-O6 75°; S7-C8-C9-F10 66°; C12-C13-N14-N15 -179°; C13-N14-N15-H27 -86° | 8.7

**O=C(C[C@@H]1CS[C@@H]2CC[C@@H]2C1)[C@]12CCCC[C@H]1CNC2**

- 1: O1-C2-C3-C4 6°; C2-C3-C4-C5 -73°; O1-C2-C12-C13 132° | 0.0
- 2: O1-C2-C3-C4 17°; C2-C3-C4-C5 -75°; O1-C2-C12-C13 12° | 5.7
- 3: O1-C2-C3-C4 5°; C2-C3-C4-C5 -75°; O1-C2-C12-C13 149° | 5.7
- 4: O1-C2-C3-C4 87°; C2-C3-C4-C5 -55°; O1-C2-C12-C13 96° | 6.7
- 5: O1-C2-C3-C4 10°; C2-C3-C4-C5 59°; O1-C2-C12-C13 149° | 9.3

**O=C(C[C@@H]1CS[C@@H]2CC[C@H]2C1)[C@]12CCCC[C@H]1CNC2**

- 1: O1-C2-C3-C4 -25°; C2-C3-C4-C5 -69°; O1-C2-C12-C13 -12°; C3 on C4 axial; C8 on C7 equatorial; C9 on C10 equatorial; C2 on C12 axial; C20 on C12 equatorial; C18 on C17 axial | 0.0
- 2: O1-C2-C3-C4 -20°; C2-C3-C4-C5 -66°; O1-C2-C12-C13 97°; C3 on C4 axial; C8 on C7 equatorial; C9 on C10 equatorial; C2 on C12 equatorial; C20 on C12 axial; C18 on C17 equatorial | 0.2
- 3: O1-C2-C3-C4 29°; C2-C3-C4-C5 -169°; O1-C2-C12-C13 128°; C3 on C4 axial; C8 on C7 equatorial; C9 on C10 equatorial; C2 on C12 equatorial; C20 on C12 axial; C18 on C17 equatorial | 4.4
- 4: O1-C2-C3-C4 -2°; C2-C3-C4-C5 -159°; O1-C2-C12-C13 -24°; C3 on C4 axial; C8 on C7 equatorial; C9 on C10 equatorial; C2 on C12 axial; C20 on C12 equatorial; C18 on C17 axial | 6.5
- 5: O1-C2-C3-C4 23°; C2-C3-C4-C5 -173°; O1-C2-C12-C13 129° | 13.2